# Computed conformers (isolated molecules, atoms numbered as in the SMILES, hydrogens last, ±0.4 kJ/mol)

## C=C/C=C(/C(C)=O)C(=O)c1ccc(N)cc1

{"conformer": "1", "shape": "C1-C2-C3-C4 -180°; C3-C4-C5-C6 178°; C3-C4-C8-O9 -113°; C4-C8-C10-C11 -176°; C12-C13-N14-H26 -160°", "relative_energy_kj_per_mol": 0.0}
{"conformer": "2", "shape": "C1-C2-C3-C4 -180°; C3-C4-C5-C6 176°; C3-C4-C8-O9 -112°; C4-C8-C10-C11 4°; C12-C13-N14-H26 -23°", "relative_energy_kj_per_mol": 0.1}
{"conformer": "3", "shape": "C1-C2-C3-C4 -179°; C3-C4-C5-C6 0°; C3-C4-C8-O9 -71°; C4-C8-C10-C11 -7°; C12-C13-N14-H26 158°", "relative_energy_kj_per_mol": 5.3}
{"conformer": "4", "shape": "C1-C2-C3-C4 -178°; C3-C4-C5-C6 -3°; C3-C4-C8-O9 -66°; C4-C8-C10-C11 -7°; C12-C13-N14-H26 159°", "relative_energy_kj_per_mol": 5.3}

## C=C/C=C(\C(C)=O)C(=O)c1ccc(N)cc1

{"conformer": "1", "shape": "C1-C2-C3-C4 -180°; C3-C4-C5-C6 -159°; C3-C4-C8-O9 -134°; C4-C8-C10-C11 -162°; C12-C13-N14-H26 159°", "relative_energy_kj_per_mol": 0.0}
{"conformer": "2", "shape": "C1-C2-C3-C4 -178°; C3-C4-C5-C6 145°; C3-C4-C8-O9 -129°; C4-C8-C10-C11 -163°; C12-C13-N14-H26 -25°", "relative_energy_kj_per_mol": 1.3}
{"conformer": "3", "shape": "C1-C2-C3-C4 -180°; C3-C4-C5-C6 138°; C3-C4-C8-O9 -42°; C4-C8-C10-C11 165°; C12-C13-N14-H26 24°", "relative_energy_kj_per_mol": 1.4}
{"conformer": "4", "shape": "C1-C2-C3-C4 -179°; C3-C4-C5-C6 134°; C3-C4-C8-O9 -39°; C4-C8-C10-C11 163°; C12-C13-N14-H26 -24°", "relative_energy_kj_per_mol": 1.6}